Calculated geometry (gas phase, Å, at the energy minimum)

25
C7H12ClNO3S
H -0.091 -0.546 -1.014
H 2.171 -1.206 -1.756
C -1.539 -0.331 0.540
H -2.627 -0.224 -1.320
C 0.937 -0.559 0.854
O 2.661 -2.449 1.311
H 0.767 0.814 2.439
S 1.770 -2.013 0.291
H 3.436 -0.909 -0.690
N 2.701 -1.544 -0.966
H -3.606 0.138 0.113
H -0.002 2.022 0.612
Cl 1.465 1.837 -1.204
C -0.046 1.458 -0.318
H -1.170 3.010 -1.307
C 1.267 -0.061 2.043
O -2.437 1.660 -0.502
C -2.624 0.262 -0.337
H -1.607 0.102 1.540
H -1.665 -1.410 0.631
C -0.152 -0.036 -0.048
H 2.036 -0.527 2.640
C -1.222 1.935 -1.158
H -1.186 1.440 -2.136
O 0.763 -2.864 -0.257

Structure: C=C([C@H]1CCOC[C@@H]1Cl)S(N)(=O)=O

28
C7H15NO3S2
H -0.793 0.320 2.821
N 2.665 -1.396 1.785
H -0.260 2.026 1.036
C -0.877 0.053 -1.746
C -0.921 1.515 0.335
C 0.532 -0.601 0.238
H -1.347 2.277 -0.319
H 0.915 -1.344 -0.463
H 1.689 0.336 -2.653
H 0.421 -1.546 -2.439
S -0.599 -1.521 1.297
O 1.001 0.241 -3.315
C -0.013 -0.611 -2.809
H -1.642 -0.658 -1.424
H 3.084 -2.022 1.114
C -1.472 -0.165 2.121
H -2.596 1.591 1.670
H -2.263 -0.660 2.683
O 1.621 0.794 2.177
H -0.635 -0.873 -3.663
C -2.032 0.833 1.123
C -0.089 0.571 -0.541
H 2.046 -1.852 2.440
S 2.012 -0.066 1.108
H -2.733 0.328 0.455
H -1.388 0.902 -2.204
H 0.745 1.163 -0.928
O 2.931 0.364 0.099

Structure: NS(=O)(=O)[C@H]1SCCC[C@@H]1CCO

14
C4H8OSi
C 0.125 -0.264 0.107
H -0.731 1.581 -0.312
H 0.513 -0.958 0.844
H 1.051 -2.596 -0.824
H 0.392 2.714 2.430
C 0.677 -1.944 -1.596
C 0.183 -0.742 -1.270
H 0.163 0.406 3.083
H 0.716 -2.287 -2.620
Si -0.400 1.482 2.242
H -1.783 1.767 2.676
O -0.310 0.146 -2.179
C -0.359 0.934 0.475
H -0.235 -0.239 -3.055

Structure: C=C(O)/C=C/[SiH3]

14
C4H8OSi
C -0.297 0.284 1.096
H 0.399 0.567 3.051
H 1.815 -0.060 1.208
O -1.316 0.275 0.190
H -2.136 0.518 0.627
C 0.988 -0.064 0.507
H -1.066 -1.487 -1.988
H -0.659 0.841 -2.486
H 2.222 -0.606 -1.046
C 1.194 -0.373 -0.785
Si -0.031 -0.459 -2.194
H -1.419 0.836 2.807
H 0.760 -0.851 -3.382
C -0.454 0.581 2.393

Structure: C=C(O)/C=C\[SiH3]

43
C15H23ClN2O2
C -0.866 -2.426 1.473
H -1.833 0.391 -3.370
H -2.380 1.874 -1.628
H -0.590 0.246 1.792
C 1.835 1.006 0.985
H -1.294 -1.659 -0.456
H 1.306 -0.990 1.119
N 2.192 1.422 -2.368
H -0.422 1.932 -0.258
C 0.710 -4.130 1.718
C -1.202 1.208 0.001
H -0.077 -4.881 1.841
H -2.942 1.188 1.298
C -2.169 1.888 0.972
H -0.626 -2.052 2.479
C 1.227 0.521 -1.968
O 2.834 1.370 0.395
H 0.873 -1.434 -1.243
H -1.122 -0.801 -2.300
H 1.562 -4.582 1.220
C -1.991 0.912 -1.287
C 1.430 -0.545 -0.947
C -0.519 0.011 0.725
N 0.340 1.974 -3.463
O 0.268 -3.061 0.914
H 1.015 -3.779 2.710
C -1.240 0.271 -2.464
H 0.568 2.285 2.138
H 1.196 0.917 3.044
C 1.593 2.261 -3.245
H -2.356 -1.075 0.803
C 0.999 -0.158 0.472
C 0.103 0.872 -2.659
C -1.311 -1.292 0.570
H -2.864 0.300 -1.045
H 2.272 2.279 2.628
Cl 2.464 3.536 -3.972
H -1.672 -3.161 1.581
H 3.090 1.544 -1.934
H -2.670 2.733 0.499
C 1.449 1.660 2.288
H -1.658 2.254 1.863
H 2.481 -0.830 -0.922

Structure: COCC[C@H]1[C@H](C(C)=O)Cc2[nH]c(Cl)nc2CC[C@H]1C

43
C15H23ClN2O2
N 0.829 -0.232 3.051
C 0.548 -0.696 -0.541
C 1.376 -3.445 0.403
H -3.004 -0.835 1.266
C 1.453 1.628 -2.947
H -2.107 1.206 2.371
C -0.506 0.357 -0.920
O 2.355 2.312 -0.861
C 0.579 1.505 1.626
H -2.318 1.186 -0.097
H -0.991 2.665 0.893
C -2.857 -0.526 -1.222
C 0.011 1.822 -0.809
H 2.673 1.723 1.343
H 1.632 -2.657 1.114
C -1.964 -0.536 1.112
H 2.141 -4.215 0.438
H 2.404 1.973 -3.342
H 0.627 2.080 -3.494
C 1.369 1.957 -1.478
H -3.868 -0.563 -0.819
H -2.894 -0.006 -2.180
H -2.537 -1.551 -1.412
H -0.684 0.220 -1.993
H 1.383 0.548 -3.083
H 0.415 -3.882 0.697
C -1.536 0.275 2.344
H 0.167 -1.978 -2.231
C 0.269 -2.065 -1.147
H -1.792 -0.284 3.243
C -0.076 0.570 2.375
O 1.326 -2.975 -0.928
H -1.387 -1.463 1.076
H 1.530 -0.391 -0.910
C -1.908 0.182 -0.250
C 0.031 2.425 0.601
N 1.920 1.280 1.844
H 0.586 3.363 0.577
Cl 3.505 -0.360 3.228
C 1.997 0.231 2.695
H -0.676 2.428 -1.412
H 0.643 -0.787 0.537
H -0.664 -2.488 -0.758

Structure: COCC[C@H]1[C@@H](C)CCc2nc(Cl)[nH]c2C[C@H]1C(C)=O